Calculated binding of pairs of molecules (isolated molecules, best geometry found, against the relaxed molecules far apart, ±0.4 kJ/mol):

{"pair": "hydroxide, [OH-] with ethane, CC", "energy_gained_on_contact_kj_per_mol": 30}

10
[OH-] and CC, energy gained on contact 30 kJ/mol
O 2.154 -0.729 0.729
H 3.043 -1.000 0.979
C -0.787 -0.431 0.174
C -0.531 0.856 -0.598
H -1.273 -1.177 -0.460
H 0.174 -0.821 0.529
H -1.444 -0.249 1.028
H -0.024 1.579 0.039
H -1.449 1.311 -0.983
H 0.137 0.662 -1.436